# Computed geometry and vibrations of CC(=O)Oc1cc2cccc(C#N)c2[nH]1, C11H8N2O2 (isolated molecules, Å, at the energy minimum)

23
C11H8N2O2
C -1.2872 0.6927 -0.7894
C -0.9467 -0.6330 -1.2096
C 0.5300 2.4734 1.8389
C 0.1574 -1.0400 -0.4303
H -2.3067 -1.2325 -2.7747
N 0.4814 -0.0210 0.4250
H -0.7219 3.8962 2.7943
O 1.3916 1.7156 2.1927
C -1.4616 -1.5171 -2.1639
H 0.6642 -4.1307 -1.6725
N 2.7730 -2.8984 0.9162
H 0.3547 4.5740 1.5818
C -0.8747 -2.7638 -2.3174
H 1.0166 4.0558 3.1541
O -0.3801 2.1970 0.8643
C 0.7517 -2.2954 -0.5825
H -1.2662 -3.4520 -3.0519
H -2.0718 1.3295 -1.1551
C 1.8695 -2.6562 0.2318
C -0.3962 1.0082 0.1933
H 1.2186 0.0100 1.1089
C 0.2202 -3.1555 -1.5386
C 0.2843 3.8433 2.3845

Frequencies (harmonic, cm-1): 20, 57, 84, 86, 119, 162, 164, 245, 298, 319, 340, 412, 437, 465, 531, 538, 563, 592, 594, 608, 627, 664, 682, 753, 766, 767, 809, 884, 916, 918, 980, 1010, 1023, 1047, 1072, 1077, 1172, 1187, 1214, 1259, 1268, 1324, 1352, 1383, 1413, 1460, 1479, 1485, 1486, 1532, 1604, 1637, 1661, 1812, 2275, 3069, 3145, 3188, 3190, 3204, 3216, 3273, 3635
Zero-point energy: 446 kJ/mol
Entropy at 298.15 K (vibrations below 60 cm^-1 counted as 60): 473.1 J/(mol K)
Rotational constants (GHz): 1.147, 0.402, 0.298